## Effects of one substituent, calculated (gas phase, 298.15 K, ±0.5 kcal/mol)

### Bond dissociation enthalpy

{"substituent": "dimethylamino", "molecule": "CC(=O)OCNC(=O)NCN(C)C", "product": "CC(=O)O[CH]NC(=O)NCN(C)C + [H]", "bond_dissociation_enthalpy_kcal_per_mol": 96.7}
{"substituent": "tert-butyl", "molecule": "CC(=O)OCNC(=O)NCC(C)(C)C", "product": "CC(=O)O[CH]NC(=O)NCC(C)(C)C + [H]", "bond_dissociation_enthalpy_kcal_per_mol": 98.6}
{"substituent": "cyclopropyl", "molecule": "CC(=O)OCNC(=O)NCC1CC1", "product": "CC(=O)O[CH]NC(=O)NCC1CC1 + [H]", "bond_dissociation_enthalpy_kcal_per_mol": 98.6}
{"substituent": "carbamoyl", "molecule": "CC(=O)OCNC(=O)NCC(N)=O", "product": "CC(=O)O[CH]NC(=O)NCC(N)=O + [H]", "bond_dissociation_enthalpy_kcal_per_mol": 98.7}
{"substituent": "chloro", "molecule": "CC(=O)OCNC(=O)NCCl", "product": "CC(=O)O[CH]NC(=O)NCCl + [H]", "bond_dissociation_enthalpy_kcal_per_mol": 98.7}
{"substituent": "acetamido", "molecule": "CC(=O)NCNC(=O)NCOC(C)=O", "product": "CC(=O)NCNC(=O)N[CH]OC(C)=O + [H]", "bond_dissociation_enthalpy_kcal_per_mol": 98.7}
{"substituent": "vinyl", "molecule": "C=CCNC(=O)NCOC(C)=O", "product": "C=CCNC(=O)N[CH]OC(C)=O + [H]", "bond_dissociation_enthalpy_kcal_per_mol": 99.1}
{"substituent": "phenyl", "molecule": "CC(=O)OCNC(=O)NCc1ccccc1", "product": "CC(=O)O[CH]NC(=O)NCc1ccccc1 + [H]", "bond_dissociation_enthalpy_kcal_per_mol": 99.5}

{"substituent": "dimethylamino", "molecule": "CSSCN(C)C", "product": "C[S] + CN(C)C[S]", "bond_dissociation_enthalpy_kcal_per_mol": 64.2}
{"substituent": "methyl", "molecule": "CCSSC", "product": "CC[S] + C[S]", "bond_dissociation_enthalpy_kcal_per_mol": 64.7}
{"substituent": "hydroxymethyl", "molecule": "CSSCCO", "product": "C[S] + OCC[S]", "bond_dissociation_enthalpy_kcal_per_mol": 64.8}
{"substituent": "trifluoromethyl", "molecule": "CSSCC(F)(F)F", "product": "C[S] + FC(F)(F)C[S]", "bond_dissociation_enthalpy_kcal_per_mol": 64.8}
{"substituent": "allyl", "molecule": "C=CCCSSC", "product": "C=CCC[S] + C[S]", "bond_dissociation_enthalpy_kcal_per_mol": 65.0}
{"substituent": "amino", "molecule": "CSSCN", "product": "C[S] + NC[S]", "bond_dissociation_enthalpy_kcal_per_mol": 65.8}
{"substituent": "cyano", "molecule": "CSSCC#N", "product": "C[S] + N#CC[S]", "bond_dissociation_enthalpy_kcal_per_mol": 66.9}
{"substituent": "4-pyridyl", "molecule": "CSSCc1ccncc1", "product": "C[S] + [S]Cc1ccncc1", "bond_dissociation_enthalpy_kcal_per_mol": 67.1}

### Proton affinity

{"substituent": "4-pyridyl", "molecule": "c1csc(CSCc2ccncc2)c1", "product": "c1csc(C[SH+]Cc2ccncc2)c1", "proton_affinity_kcal_per_mol": 200.6}
{"substituent": "H", "molecule": "CSCc1cccs1", "product": "C[SH+]Cc1cccs1", "proton_affinity_kcal_per_mol": 202.9}
{"substituent": "4-fluorophenyl", "molecule": "Fc1ccc(CSCc2cccs2)cc1", "product": "Fc1ccc(C[SH+]Cc2cccs2)cc1", "proton_affinity_kcal_per_mol": 203.8}
{"substituent": "carboxymethyl", "molecule": "O=C(O)CCSCc1cccs1", "product": "O=C(O)CC[SH+]Cc1cccs1", "proton_affinity_kcal_per_mol": 206.3}
{"substituent": "2-oxopropyl", "molecule": "CC(=O)CCSCc1cccs1", "product": "CC(=O)CC[SH+]Cc1cccs1", "proton_affinity_kcal_per_mol": 208.5}
{"substituent": "trimethylsilyl", "molecule": "C[Si](C)(C)CSCc1cccs1", "product": "C[Si](C)(C)C[SH+]Cc1cccs1", "proton_affinity_kcal_per_mol": 209.9}